Proton affinities (calculated, isolated molecules, 298.15 K, from a machine-learned potential, ±0.5 kcal/mol)

**CN(C)N1CCC(Br)CC1=O**

ion formed,atom,proton affinity (kcal/mol)
C[NH+](C)N1CCC(Br)CC1=O,N,226.0
CN(C)N1CCC(Br)CC1=[OH+],O,217.1

**C=CCCCCN**

ion formed,atom,proton affinity (kcal/mol)
C=CCCCC[NH3+],N,225.4

**COC(=O)c1cccc(C=CCCN)c1**

ion formed,atom,proton affinity (kcal/mol)
COC(=O)c1cccc(C=CCC[NH3+])c1,N,232.1

**Fc1cnco1**

ion formed,atom,proton affinity (kcal/mol)
Fc1c[nH+]co1,N,203.0

**CS(=O)(=O)C1CCSC(Cl)O1**

ion formed,atom,proton affinity (kcal/mol)
CS(=O)(=O)C1CC[SH+]C(Cl)O1,S,189.8
CS(=O)(=O)C1CCSC(Cl)[OH+]1,O,182.4

**CNC(=O)OCCl**

ion formed,atom,proton affinity (kcal/mol)
CNC(=[OH+])OCCl,O,203.3

**C=CC1COC(S)C1**

ion formed,atom,proton affinity (kcal/mol)
C=CC1C[OH+]C(S)C1,O,195.4

**N#CC(O)CC(=O)O**

ion formed,atom,proton affinity (kcal/mol)
N#CC(O)CC(O)=[OH+],O,190.2
[NH+]#CC(O)CC(=O)O,N,188.0
N#CC(O)CC(=O)[OH2+],O,172.0

**O=C(O)c1nc2ccc(S)cc2[nH]1**

ion formed,atom,proton affinity (kcal/mol)
O=C(O)c1[nH]c2cc(S)ccc2[nH+]1,N,220.9
OC(=[OH+])c1nc2ccc(S)cc2[nH]1,O,200.7
O=C(O)c1nc2ccc([SH2+])cc2[nH]1,S,187.2
O=C([OH2+])c1nc2ccc(S)cc2[nH]1,O,180.7

**C#CN(C(C)OC1Cc2ncc(N)cc2CN1)C(C)(C)C**

ion formed,atom,proton affinity (kcal/mol)
C#CN(C(C)OC1Cc2[nH+]cc(N)cc2CN1)C(C)(C)C,N,239.4
C#CN(C(C)OC1Cc2ncc(N)cc2C[NH2+]1)C(C)(C)C,N,238.1
C#C[NH+](C(C)OC1Cc2ncc(N)cc2CN1)C(C)(C)C,N,227.9
C#CN(C(C)OC1Cc2ncc([NH3+])cc2CN1)C(C)(C)C,N,208.2

**CCCNS(=O)(=O)c1cccc(OC)c1**

ion formed,atom,proton affinity (kcal/mol)
CCCNS(=O)(=[OH+])c1cccc(OC)c1,O,202.0
CCCNS(=O)(=O)c1cccc([OH+]C)c1,O,183.0